**Effects of one substituent (computed, isolated molecules, 298.15 K, ±0.5 kcal/mol)**

Bond dissociation enthalpy

| substituent | molecule | product | bond dissociation enthalpy (kcal/mol) |
| --- | --- | --- | --- |
| aminomethyl | NCCNCO | NCCN[CH]O + [H] | 93.7 |
| methylthio | CSCNCO | CSCN[CH]O + [H] | 94.1 |
| methyl | CCNCO | CCN[CH]O + [H] | 94.3 |
| H | CNCO | CN[CH]O + [H] | 94.4 |
| amino | NCNCO | NCN[CH]O + [H] | 94.8 |
| ethyl | CCCNCO | CCCN[CH]O + [H] | 94.8 |
| vinyl | C=CCNCO | C=CCN[CH]O + [H] | 95.3 |
| carbamoyl | NC(=O)CNCO | NC(=O)CN[CH]O + [H] | 95.3 |
| hydroxymethyl | OCCNCO | O[CH]NCCO + [H] | 95.3 |
| acetamido | CC(=O)NCNCO | CC(=O)NCN[CH]O + [H] | 95.8 |
| fluoro | OCNCF | O[CH]NCF + [H] | 96.2 |
| chloro | OCNCCl | O[CH]NCCl + [H] | 96.7 |

| substituent | molecule | product | bond dissociation enthalpy (kcal/mol) |
| --- | --- | --- | --- |
| methyl | Cc1cccc(OCC(=O)O)c1 | Cc1cccc([O])c1 + [CH2]C(=O)O | 58.8 |
| amino | Nc1cccc(OCC(=O)O)c1 | Nc1cccc([O])c1 + [CH2]C(=O)O | 58.8 |
| dimethylamino | CN(C)c1cccc(OCC(=O)O)c1 | CN(C)c1cccc([O])c1 + [CH2]C(=O)O | 58.9 |
| vinyl | C=Cc1cccc(OCC(=O)O)c1 | C=Cc1cccc([O])c1 + [CH2]C(=O)O | 59.6 |
| acetoxy | CC(=O)Oc1cccc(OCC(=O)O)c1 | CC(=O)Oc1cccc([O])c1 + [CH2]C(=O)O | 59.7 |
| fluoro | O=C(O)COc1cccc(F)c1 | [CH2]C(=O)O + [O]c1cccc(F)c1 | 59.9 |
| bromo | O=C(O)COc1cccc(Br)c1 | [CH2]C(=O)O + [O]c1cccc(Br)c1 | 60.2 |
| ethynyl | C#Cc1cccc(OCC(=O)O)c1 | C#Cc1cccc([O])c1 + [CH2]C(=O)O | 60.2 |
| acetamido | CC(=O)Nc1cccc(OCC(=O)O)c1 | CC(=O)Nc1cccc([O])c1 + [CH2]C(=O)O | 60.3 |
| acetyl | CC(=O)c1cccc(OCC(=O)O)c1 | CC(=O)c1cccc([O])c1 + [CH2]C(=O)O | 60.7 |
| trifluoromethyl | O=C(O)COc1cccc(C(F)(F)F)c1 | [CH2]C(=O)O + [O]c1cccc(C(F)(F)F)c1 | 61.1 |
| carboxy | O=C(O)COc1cccc(C(=O)O)c1 | [CH2]C(=O)O + [O]c1cccc(C(=O)O)c1 | 61.2 |

Deprotonation enthalpy

| substituent | molecule | product | deprotonation enthalpy (kcal/mol) |
| --- | --- | --- | --- |
| formyl | CC(=O)C(O)CC=O | CC(=O)[C-](O)CC=O | 354.3 |
| chloromethyl | CC(=O)C(O)CCCl | CC(=O)[C-](O)CCCl | 355.9 |
| 4-chlorophenyl | CC(=O)C(O)Cc1ccc(Cl)cc1 | CC(=O)[C-](O)Cc1ccc(Cl)cc1 | 355.9 |
| hydroxy | CC(=O)C(O)CO | CC(=O)[C-](O)CO | 358.2 |
| phenyl | CC(=O)C(O)Cc1ccccc1 | CC(=O)[C-](O)Cc1ccccc1 | 359.1 |
| methoxycarbonyl | COC(=O)CC(O)C(C)=O | COC(=O)C[C-](O)C(C)=O | 360.1 |
| vinyl | C=CCC(O)C(C)=O | C=CC[C-](O)C(C)=O | 362.1 |
| H | CC(=O)C(C)O | CC(=O)[C-](C)O | 364.1 |